Computed conformers of O=C(OCCO)n1nnnc1C(F)(F)F (gas phase, atoms numbered as in the SMILES, hydrogens last, machine-learned potential, ±0.1 kcal/mol)

conformer: shape | relative energy (kcal/mol)
- 1: O1-C2-O3-C4 -2°; C2-O3-C4-C5 -179°; O3-C4-C5-O6 64°; C4-C5-O6-H20 -69°; O1-C2-N7-N8 178° | 0.00
- 2: O1-C2-O3-C4 1°; C2-O3-C4-C5 177°; O3-C4-C5-O6 -65°; C4-C5-O6-H20 70°; O1-C2-N7-N8 -1° | 0.58
- 3: O1-C2-O3-C4 4°; C2-O3-C4-C5 91°; O3-C4-C5-O6 -56°; C4-C5-O6-H20 -54°; O1-C2-N7-N8 174° | 0.66
- 4: O1-C2-O3-C4 -4°; C2-O3-C4-C5 -91°; O3-C4-C5-O6 -66°; C4-C5-O6-H20 65°; O1-C2-N7-N8 -16° | 1.25
- 5: O1-C2-O3-C4 4°; C2-O3-C4-C5 -70°; O3-C4-C5-O6 97°; C4-C5-O6-H20 -54°; O1-C2-N7-N8 -179°; hydrogen bond O6-H···O1 2.01 Å | 1.30